Computed bonds broken and formed (gas phase, 298.15 K, bond dissociation enthalpies in kJ/mol, ±2 kJ/mol):

CCCOc1cccc(CN)c1 + hydrogen peroxide, OO -> NCc1cccc(OCCCO)c1 + water, O
Broken: C-H in CCCOc1cccc(CN)c1 426.2, O-O in hydrogen peroxide, OO 209.5
Formed: C-O in NCc1cccc(OCCCO)c1 399.2, H-O in water, O 496.4
ΔH = 635.7 - 895.6 = -259.9 kJ/mol